**Computed enthalpies of isomers (gas phase, 298.15 K)**

**C8H13NO5S (±0.03 eV)**

isomer: ΔH relative to the lowest isomer listed (eV)
C=C[C@H](OC(=O)CNC(C)=O)S(C)(=O)=O: 0.853
COC(=O)N1CC[C@H](S(C)(=O)=O)CC1=O: 0.196
CC(=O)O[C@H]1CCN(S(C)(=O)=O)C(=O)C1: 0.000

**C17H24N2O2S (±0.04 eV)**

C=Cc1ccc(S)c(C[C@](C=C)(C(=O)OC)C(C)C)c1NN: 0.151
COC/C(=N\c1cccc2c1[C@H](CO)C2)[C@@]1(N)CCCCS1: 0.000

**C16H20OS (±0.012 eV)**

C=C[C@H](S/C=C\c1ccc(OC)cc1)C1CCC1: 0.024
C=C[C@H](S/C=C/c1ccc(OC)cc1)C1CCC1: 0.000

**C9H10F2O (±0.01 eV)**

C#CC[C@H](/C=C\C(F)F)OC=C: 0.118
C#CC[C@H](/C=C/C(F)F)OC=C: 0.000

**C6H9NO4S (±0.01 eV)**

CC(=O)/C=N\OC(=O)C[S@](C)=O: 0.114
CC(=O)/C=N/OC(=O)C[S@](C)=O: 0.000

**C9H10OS (±0.02 eV)**

CC(=O)c1cscc1C1CC1: 0.643
COc1ccc(C(C)=S)cc1: 0.407
CSc1cccc(CC=O)c1: 0.000